## Bonds broken and formed, computed (gas phase, 298.15 K, bond dissociation enthalpies in kJ/mol, ±2 kJ/mol)

Cc1cccc(CC[N+](=O)[O-])c1 + BrBr → O=[N+]([O-])CCBr + Cc1cccc(Br)c1
Broken: C-C in Cc1cccc(CC[N+](=O)[O-])c1 436, Br-Br in BrBr 192
Formed: C-Br in O=[N+]([O-])CCBr 292, C-Br in Cc1cccc(Br)c1 344
ΔH = 628 - 636 = -8 kJ/mol